Reaction enthalpies from bond strengths, computed (isolated molecules, 298.15 K, bond dissociation enthalpies in kJ/mol, from a machine-learned potential, ±2 kJ/mol)

O=[N+]([O-])CC=Cc1cccc(F)c1 + chloromethane, CCl -> methane, C + O=[N+]([O-])C(Cl)C=Cc1cccc(F)c1; broken H-C in O=[N+]([O-])CC=Cc1cccc(F)c1 332.0, C-Cl in chloromethane, CCl 349.7; formed H-C in methane, C 438.0, C-Cl in O=[N+]([O-])C(Cl)C=Cc1cccc(F)c1 245.9; ΔH 681.7 - 683.9 = -2.2 kJ/mol

C#Cc1cncc(C(C)C)c1 + methane, C -> ethane, CC + C#Cc1cncc(CC)c1; broken C-C in C#Cc1cncc(C(C)C)c1 321.6, C-H in methane, C 438.0; formed C-C in ethane, CC 376.5, C-H in C#Cc1cncc(CC)c1 366.4; ΔH 759.6 - 742.9 = 16.7 kJ/mol